Geometry and vibrations of COC(=O)C/C=C/Br, C5H7BrO2, calculated (gas phase, Å, at the energy minimum)

15
C5H7BrO2
H 2.41 -2.17 -0.06
H -2.39 2.20 0.65
H -2.26 1.81 2.39
H 0.27 -1.36 0.78
Br 3.54 -1.80 -2.27
C -1.73 1.89 1.45
C -0.04 -0.94 -0.17
H -0.92 -1.50 -0.49
H 0.86 -0.52 -2.15
C 1.04 -1.02 -1.21
O -1.21 0.58 1.19
H -0.91 2.61 1.53
C 2.17 -1.67 -0.98
C -0.51 0.48 0.05
O -0.32 1.40 -0.70

Harmonic vibrations (cm^-1): 24, 58, 112, 149, 171, 217, 248, 284, 351, 488, 587, 680, 750, 787, 917, 947, 975, 1026, 1111, 1182, 1186, 1218, 1243, 1264, 1311, 1385, 1460, 1480, 1497, 1509, 1679, 1801, 3039, 3068, 3112, 3151, 3183, 3198, 3210
Zero-point energy: 71.6 kcal/mol
Entropy at 298.15 K (vibrations below 60 cm^-1 counted as 60): 410.6 J/(mol K)
Rotational constants (GHz): 6.539, 0.374, 0.363